**Calculated reaction energies (gas phase, 298.15 K, ±3 kJ/mol)**

reaction,type,heat of reaction (kJ/mol),Gibbs energy of reaction (kJ/mol),log10 K
Oc1nscc1Cl + hydrogen chloride (Cl) → Oc1ccsn1 + chlorine (ClCl),reverse of the chlorination of the aromatic ring,106,104,-18.3
O=[N+]([O-])c1cc(O)ns1 + water (O) → Oc1ccsn1 + nitric acid (O[N+](=O)[O-]),reverse of the nitration of the aromatic ring with nitric acid,96,91,-15.9
O=[N+]([O-])c1csnc1O + water (O) → Oc1ccsn1 + nitric acid (O[N+](=O)[O-]),reverse of the nitration of the aromatic ring with nitric acid,112,105,-18.3
Oc1cc(Cl)sn1 + hydrogen chloride (Cl) → Oc1ccsn1 + chlorine (ClCl),reverse of the chlorination of the aromatic ring,105,104,-18.2
Cc1nc(CN)cc([N+](=O)[O-])n1 + water (O) → Cc1nccc(CN)n1 + nitric acid (O[N+](=O)[O-]),reverse of the nitration of the aromatic ring with nitric acid,116,111,-19.4
NCc1ccnc(CCl)n1 + hydrogen chloride (Cl) → Cc1nccc(CN)n1 + chlorine (ClCl),reverse of the chlorination of a saturated carbon,107,103,-18.0
Cc1nccc(C(N)Cl)n1 + hydrogen chloride (Cl) → Cc1nccc(CN)n1 + chlorine (ClCl),reverse of the chlorination of a saturated carbon,143,139,-24.3
Cc1nc(Cl)cc(CN)n1 + hydrogen chloride (Cl) → Cc1nccc(CN)n1 + chlorine (ClCl),reverse of the chlorination of the aromatic ring,131,129,-22.6
CSCNCCl + formic acid (O=CO) → CSCN(C=O)CCl + water (O),reverse of the hydrolysis of the C(=O)-N bond,-22,-16,2.8
CSCN(CCl)C(=O)O + water (O) → CSCN(C=O)CCl + hydrogen peroxide (OO),reverse of the oxidation of the C(=O)-H group with hydrogen peroxide,342,336,-58.9
CSCN(C=O)CO + hydrogen chloride (Cl) → CSCN(C=O)CCl + water (O),reverse of the exchange of chlorine for hydroxyl,-6,-11,2.0
CS(=O)CN(C=O)CCl + water (O) → CSCN(C=O)CCl + hydrogen peroxide (OO),reverse of the oxidation of the sulfur atom with hydrogen peroxide,217,209,-36.6